# Geometry, calculated (gas phase, Å, at the energy minimum)

## CC(=O)O[C@@H](Cc1ccc(Cl)cc1)C(C)=O, C12H13ClO3

29
CC(=O)O[C@@H](Cc1ccc(Cl)cc1)C(C)=O
C 1.46 0.56 1.49
H 1.67 1.45 2.07
C -2.36 -2.88 2.85
H -0.79 2.54 -0.77
H -2.02 -3.44 3.71
H -1.51 -0.98 -1.39
H 0.95 3.86 -1.93
H 2.57 0.27 -3.60
H -3.11 -2.15 3.16
O -0.83 0.98 2.06
Cl 3.08 3.06 -3.63
C 0.91 2.79 -2.04
H 1.87 0.65 0.49
C -1.12 -0.16 -0.77
H 1.91 -0.32 1.96
C 1.83 0.76 -2.98
O -0.08 -2.12 2.67
H -2.82 -3.54 2.12
H 0.31 -1.45 0.25
H 0.82 -1.05 -2.45
C 0.84 0.03 -2.33
O -1.57 -1.53 1.10
C -1.20 -2.16 2.24
C -0.11 0.65 -1.53
C -0.02 0.33 1.43
C -0.06 2.04 -1.39
C -0.52 -0.78 0.49
C 1.85 2.14 -2.83
H -1.96 0.46 -0.46

Rotational constants (GHz): 1.349, 0.200, 0.195

## CCOc1nccnn1, C5H7N3O

16
CCOc1nccnn1
N -1.02 -2.36 0.29
H 0.20 3.18 -1.09
C -0.15 -1.61 2.37
H 0.03 -1.78 3.42
C 0.15 1.05 -1.36
C 0.69 2.41 -1.69
C -0.01 -0.32 0.55
N 0.26 -0.46 1.86
H 1.76 2.46 -1.49
O 0.40 0.83 0.04
N -0.61 -1.20 -0.24
C -0.80 -2.56 1.58
H 0.63 0.26 -1.94
H -0.93 0.98 -1.54
H 0.53 2.63 -2.74
H -1.14 -3.51 1.98

Rotational constants (GHz): 5.193, 1.011, 0.855

## COC=C=CCCC(=O)O, C7H10O3

20
COC=C=CCCC(=O)O
H -0.62 0.69 1.55
H -0.34 -2.68 -0.19
H 3.43 0.28 -2.25
H 2.68 -0.85 1.55
H -2.10 -1.26 0.93
C 1.04 -1.22 0.29
C -0.18 -1.64 0.09
O -2.12 2.74 1.01
C 2.63 -0.16 -1.66
H -1.97 -0.83 -0.74
O 3.13 -0.24 -0.33
H -0.49 1.12 -0.13
H 2.38 -1.15 -2.04
H 1.75 0.48 -1.70
C 2.25 -0.79 0.55
C -1.43 -0.80 0.20
O -3.52 1.06 0.53
C -1.15 0.63 0.59
H -2.97 3.19 1.06
C -2.40 1.45 0.70

Rotational constants (GHz): 2.499, 0.549, 0.494

## N#CCC[C@@H](CC=O)CC(=O)O, C8H11NO3

23
N#CCC[C@@H](CC=O)CC(=O)O
H 2.01 0.51 0.96
H 1.54 0.22 -2.04
O -0.70 1.45 -2.17
H -2.19 -0.24 3.09
C 1.35 0.51 0.09
H -1.05 1.18 1.43
C -0.83 -0.52 -0.78
O -2.43 1.23 -0.77
H -1.68 -1.11 -0.47
C 0.13 -0.35 0.42
H 1.04 1.55 -0.07
H -2.63 2.08 -1.18
O -1.87 -1.80 1.86
C -0.58 0.22 1.64
H 3.03 0.67 -1.25
C -1.63 -0.68 2.24
H 0.47 -1.36 0.66
C 2.53 -1.34 -1.06
C 2.13 0.07 -1.14
H 0.14 0.42 2.44
N 2.81 -2.45 -0.97
H -0.31 -1.05 -1.58
C -1.28 0.80 -1.34

Rotational constants (GHz): 1.047, 0.720, 0.507